Distorted molecules, calculated forces (eV/Å, ±0.009) and positions (Å). Atoms in the order of the SMILES, hydrogens last

C=C/C=C(\C(=O)[N+](=O)[O-])c1ccc([N+](=O)[O-])cc1:

Energy above the relaxed shape: 7.34 eV

atom	Fx (eV/Å)	Fy (eV/Å)	Fz (eV/Å)	x (Å)	y (Å)	z (Å)
C1	-6.81	-1.53	7.93	2.40	-3.97	-0.49
C2	4.91	-4.23	-1.68	1.31	-3.24	0.26
C3	-0.92	1.19	0.30	1.12	-1.89	-0.04
C4	-1.02	-0.58	-0.54	0.29	-1.00	0.58
C5	0.94	-1.27	1.68	-0.58	-1.47	1.71
O6	-1.04	2.28	-2.17	-0.31	-2.32	2.56
N7	4.69	-2.50	-0.29	-2.08	-0.77	1.81
O8	-1.66	1.17	1.33	-2.34	-0.39	2.91
O9	-1.97	0.56	-1.09	-2.69	-0.94	0.80
C10	0.02	-3.80	3.77	-0.02	0.32	-0.05
C11	2.45	-5.44	1.60	-0.27	1.34	0.90
C12	-1.46	11.28	4.03	-0.42	2.46	0.36
C13	-1.60	8.78	7.84	-0.42	2.77	-0.98
N14	1.34	-0.88	-4.08	-0.78	4.21	-1.36
O15	-0.25	0.82	3.89	-0.85	4.29	-2.66
O16	-0.22	-1.28	-0.95	-0.83	5.12	-0.55
C17	0.55	-6.92	-13.62	-0.47	1.79	-1.69
C18	-0.38	13.37	10.55	-0.25	0.43	-1.36
H19	0.19	1.47	-1.67	2.61	-4.96	0.04
H20	3.16	2.29	-3.88	2.89	-3.43	-1.12
H21	-0.56	0.76	-0.50	0.98	-3.81	1.14
H22	0.03	0.08	-0.21	1.69	-1.52	-0.87
H23	-0.77	0.04	-0.72	0.02	1.19	1.96
H24	0.50	-2.91	-3.29	-0.57	3.48	1.29
H25	-0.50	-1.30	3.46	-0.45	2.11	-2.94
H26	0.37	-11.47	-11.71	-0.24	-0.14	-1.99

NC[C@@H]1C(=O)OC[C@@H]1c1ccco1:

Energy above the relaxed shape: 4.88 eV

atom	Fx (eV/Å)	Fy (eV/Å)	Fz (eV/Å)	x (Å)	y (Å)	z (Å)
N1	2.14	0.28	-3.08	-1.95	0.72	-1.83
C2	-2.89	2.18	-0.73	-0.52	1.19	-1.39
C3	-5.55	-2.58	-3.99	-0.51	1.43	0.17
C4	9.02	5.90	-0.21	0.63	2.06	0.59
O5	-4.98	-5.06	3.53	1.45	2.94	-0.07
O6	-1.14	-1.03	-0.52	0.98	1.67	1.85
C7	-1.11	1.89	-3.71	-0.03	0.64	2.31
C8	13.88	4.19	-0.30	-0.77	0.05	0.94
C9	-2.25	1.04	1.04	0.18	-1.01	0.39
C10	-0.88	3.12	1.99	1.47	-1.41	0.55
C11	4.49	2.06	2.91	1.65	-2.55	-0.23
C12	-6.33	-9.11	-8.57	0.54	-2.63	-0.76
O13	-0.94	3.12	1.90	-0.44	-1.87	-0.49
H14	-0.35	0.24	-0.41	-1.92	-0.29	-1.66
H15	-0.10	-0.67	4.33	-1.93	0.84	-3.01
H16	0.22	-0.63	1.12	-0.42	2.14	-1.98
H17	0.68	-0.85	0.20	0.26	0.57	-1.76
H18	0.74	-0.45	-0.31	-1.40	2.08	0.40
H19	1.12	-1.47	1.35	0.46	-0.06	2.88
H20	-0.43	0.29	0.99	-0.79	1.20	2.78
H21	-9.18	-2.18	1.59	-1.65	-0.08	1.16
H22	0.56	-0.20	0.26	2.13	-0.81	1.15
H23	1.91	-1.47	-0.42	2.50	-3.10	-0.33
H24	1.40	1.38	1.05	0.11	-3.48	-1.44

CC(=O)/C=C/C=N:

Energy above the relaxed shape: 0.28 eV

atom	Fx (eV/Å)	Fy (eV/Å)	Fz (eV/Å)	x (Å)	y (Å)	z (Å)
C1	1.07	0.18	-1.88	-0.54	1.99	0.97
C2	-0.22	-0.49	0.74	0.62	1.63	0.04
O3	0.19	0.50	-0.20	1.49	2.42	-0.25
C4	-1.43	0.42	0.73	0.76	0.23	-0.44
C5	0.90	-0.15	-0.45	-0.12	-0.75	-0.16
C6	0.23	2.43	0.61	0.03	-2.11	-0.68
N7	-1.17	-3.53	-0.19	-0.81	-2.96	-0.37
H8	0.11	0.89	0.39	-0.46	3.02	1.20
H9	-1.11	-0.16	-0.68	-1.46	1.80	0.49
H10	0.18	-0.99	1.75	-0.52	1.38	1.81
H11	1.06	-0.31	-0.84	1.59	0.07	-1.05
H12	-0.68	0.19	0.37	-0.94	-0.61	0.49
H13	1.33	-0.41	-1.03	0.86	-2.27	-1.30
H14	-0.48	1.43	0.69	-0.57	-3.90	-0.80